Calculated positions (Å) and forces (eV/Å, ±0.009), distorted molecules. Atoms in the order of the SMILES, hydrogens last

CC(C)C(=S)CC(C)(C)C:

Energy above the relaxed shape: 0.809 eV

28
positions, forces
C 1.173 -2.624 0.709 -0.001 0.987 0.583
C -0.053 -1.757 0.466 -1.567 -0.758 -0.409
C -1.341 -2.721 0.333 2.561 -1.863 -0.493
C -0.001 -0.839 -0.743 0.478 -2.263 -1.781
S 0.700 -1.394 -2.176 -0.556 0.750 1.542
C -0.783 0.407 -0.696 -0.911 -0.257 1.198
C 0.052 1.631 -0.250 -1.904 -2.346 2.676
C 1.057 1.912 -1.235 1.516 2.379 -3.025
C -0.957 2.737 -0.090 -1.161 -0.737 0.332
C 0.713 1.302 1.134 -0.400 1.702 -0.772
H 2.040 -1.956 0.813 -0.094 -0.334 0.225
H 1.399 -3.274 -0.126 -0.251 -0.274 -0.013
H 0.979 -3.161 1.652 0.444 -0.045 -0.484
H -0.280 -1.118 1.312 0.248 0.031 0.384
H -2.254 -2.232 0.158 -1.055 0.874 -0.406
H -1.107 -3.450 -0.540 -0.545 1.231 1.370
H -1.483 -3.354 1.255 0.418 0.737 -0.780
H -1.635 0.247 0.040 0.887 0.286 -0.764
H -1.201 0.610 -1.668 -0.166 0.118 -0.358
H 1.848 1.172 -1.386 -0.326 -0.028 0.191
H 1.536 2.866 -0.943 0.173 -0.335 -0.153
H 0.604 2.151 -2.265 0.542 -0.555 1.366
H -1.424 2.933 -1.045 -0.213 0.164 -0.239
H -0.461 3.597 0.230 0.738 1.675 0.475
H -1.768 2.531 0.661 0.855 -0.103 -0.711
H 1.429 0.525 1.057 0.514 -0.973 -0.100
H 1.288 2.185 1.429 -0.129 0.043 0.145
H -0.017 1.095 1.909 -0.097 -0.105 0.002

CCc1cc(CCl)n[nH]1:

Energy above the relaxed shape: 0.323 eV

18
positions, forces
C 1.493 -2.289 -0.556 -1.278 1.520 1.508
C 0.808 -1.174 -1.435 -0.432 -1.123 2.243
C -0.016 -0.234 -0.585 -0.281 -1.339 -1.050
C 0.275 0.943 0.024 2.046 1.511 0.054
C -0.876 1.327 0.689 -2.110 0.474 0.863
C -1.196 2.565 1.500 -0.124 -2.780 0.663
Cl -0.173 2.591 2.971 -0.063 0.180 0.068
N -1.878 0.443 0.526 0.875 -0.016 -0.455
N -1.321 -0.502 -0.280 -0.259 -0.217 0.173
H 2.090 -2.897 -1.158 0.938 -1.065 -0.964
H 2.137 -1.827 0.228 -0.429 -0.210 -0.628
H 0.759 -2.918 -0.005 0.343 0.430 -0.518
H 1.590 -0.668 -1.924 0.753 0.878 -0.700
H 0.182 -1.656 -2.164 -0.282 -0.112 -0.425
H 1.225 1.530 -0.005 -1.017 -0.862 -0.021
H -0.999 3.419 0.966 0.518 2.032 -1.090
H -2.243 2.531 1.799 0.195 -0.015 0.043
H -1.890 -1.309 -0.556 0.610 0.715 0.234

CO[C@@H]1CC[C@H]([Si](C)(C)C)C1=O:

Energy above the relaxed shape: 0.649 eV

30
positions, forces
C 2.237 1.706 1.635 -1.592 1.083 -0.647
O 2.243 0.976 0.399 -0.237 0.348 1.125
C 2.160 -0.407 0.647 1.872 -1.180 0.488
C 2.300 -1.091 -0.709 2.850 -0.915 1.294
C 0.997 -0.924 -1.338 -2.164 -2.402 -2.265
C -0.045 -1.092 -0.257 -0.453 -0.190 1.849
Si -1.635 0.035 -0.347 0.430 -2.785 0.287
C -1.143 1.734 -0.066 0.548 0.853 -1.853
C -2.828 -0.593 0.970 0.299 1.628 -0.005
C -2.303 -0.292 -2.052 -0.301 0.306 0.307
C 0.761 -0.819 1.032 -1.430 0.418 0.385
O 0.324 -0.861 2.169 0.297 -0.093 -0.406
H 3.098 1.494 2.220 0.787 -0.466 0.533
H 1.306 1.548 2.250 0.894 -0.104 -0.666
H 2.272 2.774 1.358 -0.043 -0.488 0.072
H 2.944 -0.753 1.434 -1.233 0.630 -1.183
H 2.561 -2.180 -0.526 -0.439 1.118 -0.244
H 3.150 -0.643 -1.239 -0.251 -0.163 -0.054
H 0.811 -1.706 -2.145 0.330 1.021 0.784
H 0.860 0.010 -1.802 0.194 1.319 -0.624
H -0.371 -2.152 -0.115 0.051 0.637 -0.340
H -0.321 2.035 -0.732 -0.165 -0.165 0.087
H -1.953 2.395 -0.281 -0.655 0.566 -0.052
H -0.810 1.913 0.901 0.513 0.251 1.908
H -3.732 0.032 0.950 0.186 -0.076 0.147
H -2.360 -0.520 1.962 -0.192 -0.108 -0.284
H -3.145 -1.584 0.778 -0.168 -1.124 -0.135
H -1.599 0.039 -2.798 0.252 0.051 -0.365
H -3.212 0.293 -2.175 -0.213 -0.013 -0.200
H -2.536 -1.344 -2.216 0.028 0.039 0.057

CP(C)[C@@](C)(N)O:

Energy above the relaxed shape: 0.143 eV

19
positions, forces
C -1.171 0.954 -1.458 0.666 1.246 -1.233
P 0.266 -0.126 -1.222 0.143 -0.221 0.229
C -0.598 -1.720 -0.986 0.764 -0.779 -0.290
C 0.755 0.311 0.549 0.075 0.370 -0.038
C -0.365 0.353 1.560 1.188 -1.515 1.555
N 1.784 -0.638 0.948 -0.776 0.051 -0.434
O 1.234 1.666 0.524 -0.258 -0.019 0.144
H -1.979 0.796 -0.790 -0.716 -0.250 0.678
H -0.839 2.006 -1.390 -0.129 -0.431 0.168
H -1.529 0.858 -2.494 0.051 -0.208 0.326
H -1.422 -1.667 -0.304 -0.546 0.193 0.360
H -0.963 -2.106 -1.949 0.153 0.191 0.247
H 0.117 -2.451 -0.573 -0.229 0.268 -0.255
H -1.118 1.082 1.393 -0.436 0.598 -0.409
H 0.115 0.563 2.557 -0.525 -0.061 -0.821
H -0.800 -0.654 1.644 -0.048 0.390 -0.018
H 2.165 -0.421 1.853 -0.030 0.210 0.329
H 2.536 -0.589 0.283 0.286 -0.124 -0.192
H 1.885 1.726 -0.169 0.366 0.091 -0.346